Reaction thermochemistry, calculated (isolated molecules, 298.15 K, ±4 kJ/mol)

reaction                                                                                            type                                             heat of reaction (kJ/mol)
O=C1OC(O)CC1c1ccccc1 + nitric acid, O[N+](=O)[O-] -> O=C1OC(O)CC1c1ccc([N+](=O)[O-])cc1 + water, O  nitration of the aromatic ring with nitric acid  -126
CC(C)c1cccc(C2CC2)c1 + nitric acid, O[N+](=O)[O-] -> CC(C)c1cccc(C2CC2)c1[N+](=O)[O-] + water, O    nitration of the aromatic ring with nitric acid  -115
Fc1ccc2ccc(Cl)nc2c1 + nitric acid, O[N+](=O)[O-] -> O=[N+]([O-])c1cc2ccc(Cl)nc2cc1F + water, O      nitration of the aromatic ring with nitric acid  -92